## Electron affinities of radicals (computed, isolated molecules, 298.15 K, ±2 kJ/mol)

radical	anion	electron affinity (kJ/mol)
N#C[CH]NCC1CC1	N#C[CH-]NCC1CC1	96
CC(C)(N)C[NH]	CC(C)(N)C[NH-]	97
CC(C)([NH])CN	CC(C)([NH-])CN	107
C=CC([N]C=CC)c1ccc(Cl)cc1	C=CC([N-]C=CC)c1ccc(Cl)cc1	148
N#CC[N]CC1CC1	N#CC[N-]CC1CC1	161
N[C](Br)C(=O)NCC(F)(F)F	N[C-](Br)C(=O)NCC(F)(F)F	162
C=C[C](c1ccc(N)cc1)S(C)=O	C=C[C-](c1ccc(N)cc1)S(C)=O	167
[CH2]S(=O)C(C=C)c1ccc(N)cc1	C=CC(c1ccc(N)cc1)S([CH2-])=O	182
C=CC(c1ccc([NH])cc1)S(C)=O	C=CC(c1ccc([NH-])cc1)S(C)=O	205
O=C1[CH]C(S)N1	O=C1[CH-]C(S)N1	206
CC(C)[CH]C(=O)c1cccc(F)c1	CC(C)[CH-]C(=O)c1cccc(F)c1	209
COc1ccc(C[O])s1	COc1ccc(C[O-])s1	211
CS(=O)(=O)[CH]C=CCF	CS(=O)(=O)[CH-]C=CCF	233
[CH2]S(=O)(=O)CC=CCF	[CH2-]S(=O)(=O)CC=CCF	239
O=C1CC([S])N1	O=C1CC([S-])N1	263
O=C1CC(S)[N]1	O=C1CC(S)[N-]1	303
CC(OB([O])O)c1nccnn1	CC(OB([O-])O)c1nccnn1	340
NC(Br)C(=O)[N]CC(F)(F)F	NC(Br)C(=O)[N-]CC(F)(F)F	359